## Conformers, computed (gas phase, atoms numbered as in the SMILES, hydrogens last, ±0.004 eV)

### O=S(=O)(c1ccccc1)[C@@H]1OC[C@H]2OCNC[C@H]2O1

| conformer | shape | ΔE (eV) |
| --- | --- | --- |
| 1 | O1-S2-C4-C5 157°; O1-S2-C10-O11 172° | 0.000 |
| 2 | O1-S2-C4-C5 159°; O1-S2-C10-O11 -63° | 0.203 |
| 3 | O1-S2-C4-C5 163°; O1-S2-C10-O11 61° | 0.205 |
| 4 | O1-S2-C4-C5 156°; O1-S2-C10-O11 56° | 0.212 |
| 5 | O1-S2-C4-C5 157°; O1-S2-C10-O11 62° | 0.260 |

### O=S(=O)(c1ccccc1)N(CO)c1ncncn1

| conformer | shape | ΔE (eV) |
| --- | --- | --- |
| 1 | O1-S2-C4-C5 136°; O1-S2-N10-C11 5°; S2-N10-C11-O12 100°; N10-C11-O12-H26 73°; S2-N10-C13-N14 -169°; hydrogen bond O12-H···N14 2.27 Å | 0.000 |
| 2 | O1-S2-C4-C5 -9°; O1-S2-N10-C11 123°; S2-N10-C11-O12 71°; N10-C11-O12-H26 -77°; S2-N10-C13-N14 -1°; hydrogen bond O12-H···O3 2.18 Å | 0.034 |
| 3 | O1-S2-C4-C5 -168°; O1-S2-N10-C11 125°; S2-N10-C11-O12 -100°; N10-C11-O12-H26 -71°; S2-N10-C13-N14 -17°; hydrogen bond O12-H···N18 2.24 Å | 0.054 |